## Computed enthalpies of homolysis (isolated molecules, 298.15 K, some bonds left out, ±2 kJ/mol)

### O=[N+]([O-])C1CCCC1CC1CCCC1

bond	radicals formed	enthalpy of homolysis (kJ/mol)
C-C	[CH2]C1CCCC1[N+](=O)[O-] + [CH]1CCCC1	366
C-C	O=[N+]([O-])C1[CH]CCC1 + [CH2]C1CCCC1	366
C-H	O=[N+]([O-])[C]1CCCC1CC1CCCC1 + hydrogen atom ([H])	390
C-H	O=[N+]([O-])C1CCCC1C[C]1CCCC1 + hydrogen atom ([H])	393
C-H	O=[N+]([O-])C1CCC[C]1CC1CCCC1 + hydrogen atom ([H])	396
C-H	O=[N+]([O-])C1CCCC1CC1C[CH]CC1 + hydrogen atom ([H])	403
C-H	O=[N+]([O-])C1CCCC1CC1[CH]CCC1 + hydrogen atom ([H])	407
C-H	O=[N+]([O-])C1[CH]CCC1CC1CCCC1 + hydrogen atom ([H])	409
C-H	O=[N+]([O-])C1C[CH]CC1CC1CCCC1 + hydrogen atom ([H])	409
C-H	O=[N+]([O-])C1CC[CH]C1CC1CCCC1 + hydrogen atom ([H])	412
C-H	O=[N+]([O-])C1CCCC1[CH]C1CCCC1 + hydrogen atom ([H])	416

### CCCC(C(=O)O)c1ccc(C#N)cc1

bond	radicals formed	enthalpy of homolysis (kJ/mol)
C-C	[CH2]CC + N#Cc1ccc([CH]C(=O)O)cc1	309
C-C	CCC[CH]c1ccc(C#N)cc1 + O=[C]O	329
C-H	CCC[C](C(=O)O)c1ccc(C#N)cc1 + hydrogen atom ([H])	359
C-C	methyl radical ([CH3]) + [CH2]CC(C(=O)O)c1ccc(C#N)cc1	376
C-C	ethyl radical ([CH2]C) + [CH2]C(C(=O)O)c1ccc(C#N)cc1	378
C-C	CCC[CH]C(=O)O + N#Cc1cc[c]cc1	401
C-H	C[CH]CC(C(=O)O)c1ccc(C#N)cc1 + hydrogen atom ([H])	414
C-H	CC[CH]C(C(=O)O)c1ccc(C#N)cc1 + hydrogen atom ([H])	418
C-H	[CH2]CCC(C(=O)O)c1ccc(C#N)cc1 + hydrogen atom ([H])	426
C-O	CCCC([C]=O)c1ccc(C#N)cc1 + hydroxyl radical ([OH])	458
O-H	CCCC(C([O])=O)c1ccc(C#N)cc1 + hydrogen atom ([H])	461
C-H	CCCC(C(=O)O)c1[c]cc(C#N)cc1 + hydrogen atom ([H])	476
C-H	CCCC(C(=O)O)c1c[c]c(C#N)cc1 + hydrogen atom ([H])	479
C-C	CCCC(C(=O)O)c1cc[c]cc1 + [C]#N	560

### NC(=O)C1COC(C=O)C1

bond	radicals formed	enthalpy of homolysis (kJ/mol)
C-C	NC(=O)C1C[CH]OC1 + formyl radical ([CH]=O)	324
C-H	NC(=O)C1CO[C](C=O)C1 + hydrogen atom ([H])	335
C-C	N[C]=O + O=CC1C[CH]CO1	358
C-H	NC(=O)C1COC([C]=O)C1 + hydrogen atom ([H])	374
C-H	NC(=O)[C]1COC(C=O)C1 + hydrogen atom ([H])	386
C-H	NC(=O)C1[CH]OC(C=O)C1 + hydrogen atom ([H])	398
C-H	NC(=O)C1[CH]C(C=O)OC1 + hydrogen atom ([H])	410
C-N	amino radical ([NH2]) + O=[C]C1COC(C=O)C1	417
N-H	[NH]C(=O)C1COC(C=O)C1 + hydrogen atom ([H])	470